Geometry (calculated, gas phase, Å, at the energy minimum)

O=C(Nc1cccnc1)N[C@H]1CC[C@H]2CCOC[C@H]2C1, C15H21N3O2:

Rotational constants (GHz): 0.525, 0.225, 0.190

41
O=C(Nc1cccnc1)N[C@H]1CC[C@H]2CCOC[C@H]2C1 C15H21N3O2
H 0.5276 3.1977 1.5058
C -0.6661 -2.9127 -2.3930
C -1.3692 -1.0184 -4.1976
C -0.4460 -0.6766 -3.2065
H -0.4051 -3.7020 -1.7032
C 1.9575 0.0893 1.0011
C -0.0755 -1.6612 -2.2932
H 2.7791 0.4902 0.4089
H 1.4615 -0.1330 4.2444
H -1.6655 -0.2743 -4.9284
C 0.1798 0.6303 2.6933
N -1.9171 -2.2254 -4.3183
H 1.4669 2.6274 0.1411
H -2.5203 1.1527 0.5743
N -0.3865 1.0598 -0.9481
H -1.8893 2.2127 1.8215
H -0.0341 -1.0460 4.0519
H -0.1249 1.4218 3.3869
H 0.6725 -1.4513 -1.5415
C 0.7592 -0.5274 3.5074
H 2.0411 1.6426 2.4121
H 0.8171 -2.0299 1.9457
H 1.2598 -0.4063 0.3185
H -0.9729 0.2427 -0.9737
C -1.0668 0.2336 1.9025
C 0.1099 1.5167 -2.1321
H -0.9644 2.9306 -0.2722
H 0.2663 1.0692 -4.0682
C 1.2661 1.2072 1.7738
C -1.5745 -3.1496 -3.4175
O 2.5201 -0.8725 1.8772
C 0.7231 2.3233 0.8784
H 2.0063 -2.2714 3.2317
N 0.1180 0.6101 -3.1856
H -2.0415 -4.1192 -3.5267
H -1.8293 -0.1374 2.5906
H -0.8413 -0.5934 1.2231
C -0.5847 2.0003 0.1537
C -1.6127 1.4233 1.1190
C 1.5073 -1.5158 2.6283
O 0.5483 2.6423 -2.2857

O=C(Nc1cccnc1)N[C@H]1CC[C@H]2CCOC[C@@H]2C1, C15H21N3O2:

Rotational constants (GHz): 0.522, 0.206, 0.177

41
O=C(Nc1cccnc1)N[C@H]1CC[C@H]2CCOC[C@@H]2C1 C15H21N3O2
H 2.8097 1.6343 -0.3739
C -1.9296 -2.0587 0.5016
C -2.5469 -3.7519 2.0766
C -3.0376 -1.3273 0.9264
C 1.6819 0.5860 1.1063
H 0.4153 -0.0053 -1.2484
H 3.9539 -0.5329 -0.1308
H 1.1183 -0.3507 1.1886
H -2.3767 -4.7062 2.5564
N -1.2821 0.8902 0.6230
H -0.6600 2.2100 -1.6082
H -1.2991 -1.6809 -0.2912
H 2.5173 0.5008 1.8042
H 0.4055 1.6615 2.4976
C -2.5627 1.0212 0.1894
H -4.7283 -1.3504 2.2516
C -0.3401 1.9959 0.5036
C 0.1866 2.1016 -0.9288
O 2.3484 -0.1482 -3.0609
H -0.8733 2.9136 0.7526
H 2.4977 -1.3825 -0.6515
C 3.0633 -0.4525 -0.7589
C -1.6743 -3.2827 1.1023
H 2.1908 1.8963 -2.8174
H -1.0488 0.1173 1.2199
C 2.1989 0.7215 -0.3197
H 0.7675 1.0416 -3.4416
N -3.6295 -3.0777 2.4716
H 4.0196 -1.1560 -2.5745
C 1.0385 0.8956 -1.2991
H 4.1209 0.5941 -2.3165
C 1.5779 0.9888 -2.7160
O -2.9972 2.0341 -0.3290
C -3.8521 -1.8908 1.9122
C 3.4738 -0.2874 -2.2126
N -3.3793 -0.0898 0.3607
H -4.3546 0.1343 0.2646
H -0.8247 -3.8779 0.8005
H 1.4183 2.6810 1.4901
H 0.7880 3.0129 -1.0088
C 0.8050 1.7773 1.4880

O=C(Nc1cccnc1)N[C@H]1CC[C@@H]2CCOC[C@@H]2C1, C15H21N3O2:

Rotational constants (GHz): 0.945, 0.138, 0.128

41
O=C(Nc1cccnc1)N[C@H]1CC[C@@H]2CCOC[C@@H]2C1 C15H21N3O2
H 3.1353 -2.5700 4.0270
H 0.8683 -1.4287 -1.3065
H -0.4394 -0.7471 -3.3190
H 0.4102 -1.3921 1.1637
H -1.5776 1.0655 -4.6023
H 0.9215 2.5659 -1.8228
H -2.5343 2.2582 -3.7250
C -0.4809 -3.6446 3.6408
H 0.7199 0.4801 -2.8583
H 0.3070 -5.5388 4.2924
C 2.0973 -2.8613 3.9132
H -1.4984 -3.9975 3.5565
C 0.0432 -0.7191 -1.2166
H -0.9271 -1.6117 3.0759
H -0.7241 3.4188 -4.8537
H -1.6753 0.7503 0.3489
C -0.7920 1.2987 0.0073
H -0.5392 2.0249 0.7819
C -1.5646 1.7575 -3.7564
H 1.2712 0.8253 -0.3736
C -0.0637 3.0318 -1.6955
H -2.2545 0.4330 -2.2156
C -1.3450 0.9986 -2.4464
C -0.2029 -0.0140 -2.5452
H -0.8501 -1.2874 -0.9328
C -0.1653 -2.3223 3.3629
C 1.3361 0.1705 2.1015
N 0.5698 -0.4006 1.1342
C -0.4943 2.8144 -3.9787
O 1.8021 1.2921 2.0110
C 0.5256 -4.5052 4.0610
O -0.4196 3.7117 -2.8862
H 2.3239 -0.2272 3.7881
C -1.1202 2.0038 -1.3071
C 0.3497 0.2945 -0.1259
H -2.0491 2.5658 -1.1721
N 1.5652 -0.5942 3.2393
H 0.4869 2.3494 -4.1376
N 1.7963 -4.1233 4.2098
H 0.0257 3.7910 -0.9202
C 1.1624 -1.9163 3.4821

O=C(Nc1cccnc1)NC1CCCCC1, C12H17N3O:

Rotational constants (GHz): 2.015, 0.190, 0.180

33
O=C(Nc1cccnc1)NC1CCCCC1 C12H17N3O
H 1.2161 -0.5717 1.0062
H -1.5838 0.2847 1.1565
C 1.8148 2.8780 -3.9773
H -0.6081 -2.4986 0.4306
H 3.6110 3.7352 -4.7998
O -0.5366 1.1262 -0.9508
N 0.4079 -0.0167 0.7777
C 3.4821 2.0904 -2.0121
C 2.1307 1.7439 -1.9086
H -1.4696 -1.3822 -0.6303
H -1.9240 -1.7930 4.2905
C 0.4568 0.7225 -0.3772
H -1.8406 -3.4846 2.4850
C -0.8692 -0.5349 1.2472
H -0.4139 -0.0670 3.2937
C 3.1707 3.1707 -3.9893
H -3.5046 -3.0171 2.7917
H -2.8046 -0.6936 3.2457
C -1.3651 -1.7069 0.4047
H 2.4874 0.7641 -0.1552
C -2.6851 -2.2477 0.9444
C -2.5503 -2.6552 2.4072
C -0.7387 -0.9301 2.7111
H -3.0174 -3.0922 0.3400
C -2.0520 -1.4873 3.2515
H 0.0411 -1.6956 2.8022
H 1.1819 3.2142 -4.7858
H 0.2218 1.9148 -2.8797
H 4.1730 1.7844 -1.2321
N 1.7474 0.9831 -0.7991
C 1.2706 2.1525 -2.9252
N 4.0027 2.7829 -3.0181
H -3.4526 -1.4733 0.8546

O=C(Nc1cccnc1)N[C@H]1CN[C@H](O)[C@@H](COC2CCC2)C1, C16H24N4O3:

Rotational constants (GHz): 0.373, 0.131, 0.110

47
O=C(Nc1cccnc1)N[C@H]1CN[C@H](O)[C@@H](COC2CCC2)C1 C16H24N4O3
C -2.5321 -1.2438 -2.4616
C 0.6236 0.1053 4.3062
H -2.8053 0.2974 -0.9877
N 0.9726 -0.8704 -3.4418
H 2.9310 2.0493 5.0975
H -0.9313 0.0008 -2.1392
H 2.2710 -1.3833 -0.9038
C 1.4999 -0.6187 -1.0067
C 1.5607 -0.0137 -2.4201
N -0.0428 1.5123 -1.3768
C -3.2707 -0.5362 -1.5041
C 1.0296 0.8830 5.5800
C 1.9367 0.6100 3.6742
H 0.4559 -0.9663 4.3814
H -2.6233 -2.8744 -3.8558
H -6.1352 -2.0509 -1.5127
C 0.5005 1.4677 -0.0360
H 0.2437 1.3962 6.1256
C -4.4684 -2.5977 -2.7609
H 0.5384 -1.1129 -0.8560
C 1.6745 0.4815 0.0314
O 0.9049 2.7734 0.3374
C -0.2866 -1.4385 -3.4662
H 1.4396 2.6081 4.3018
H 2.7511 -0.1044 3.8379
C 0.9944 1.4199 -2.4042
H 2.6853 -0.7213 1.5154
C 1.8076 -0.0706 1.4330
H 2.5813 1.0509 -0.1954
H 1.8047 2.1318 -2.2242
H 0.9200 -0.6632 1.6873
N -1.2192 -0.8160 -2.6805
H -0.2968 1.1311 0.6372
O 1.9288 1.0225 2.3287
C 1.9675 1.7424 4.7001
C -3.1555 -2.3071 -3.1118
N -4.5264 -0.8124 -1.1710
H 1.6123 -1.4310 -3.9771
H 2.6086 0.0708 -2.7076
C -5.1138 -1.8374 -1.7972
H -0.5735 2.3691 -1.4744
H -0.2256 0.5803 3.8146
H 1.5912 0.2552 6.2687
O -0.5152 -2.4040 -4.1772
H 1.3180 2.6863 1.2049
H 0.5554 1.6450 -3.3738
H -4.9873 -3.4159 -3.2395

O=C(Nc1cccnc1)Nc1nnc(C/C=N/O)[nH]1, C10H11N7O2:

Rotational constants (GHz): 1.131, 0.133, 0.123

30
O=C(Nc1cccnc1)Nc1nnc(C/C=N/O)[nH]1 C10H11N7O2
N -1.3256 2.0673 -0.4644
C 1.8966 -1.4119 -3.0629
O 0.8471 -2.8659 0.8385
C 1.6737 -2.0563 -1.8412
H 1.4282 -0.4516 -3.2512
C -1.8706 2.1572 0.7104
C 3.2457 -3.0833 -3.8135
C -0.8186 0.2681 0.6408
N -1.5821 1.0411 1.4584
H -2.7366 4.0443 0.4614
H -1.2830 4.4984 2.4869
H -1.8371 0.8821 2.4178
C 0.5085 -1.8260 0.3099
C -2.1299 3.8178 2.5050
N 0.8428 -1.3925 -0.9278
N 2.6604 -1.9013 -4.0322
H -3.7175 2.9277 1.4234
H 0.4561 -0.4943 -1.2143
H 3.8646 -3.4649 -4.6142
O -1.9316 3.9621 4.6916
H 3.5808 -4.7491 -2.5086
C 2.2853 -3.2868 -1.6207
N -2.6205 3.4112 3.6074
H 2.1373 -3.8131 -0.6931
H -0.5540 -1.3068 1.9381
C 3.0846 -3.7980 -2.6362
N -0.3195 -0.9483 1.0295
N -0.6511 0.8523 -0.5166
C -2.7029 3.2770 1.2312
H -2.4312 3.6434 5.4468